Reaction energies (computed, isolated molecules, 298.15 K, ±3 kJ/mol)

reaction: heat of reaction (kJ/mol)
COC(=O)CNC(=O)OCSC + water (O) → COC(=O)CNC(=O)O + CSCO: 5
COC(=O)CNC(=O)OCSC + methane (C) → CNC(=O)OCSC + methyl acetate (COC(C)=O): 16
COC(=O)CNC(=O)OCSC + methane (C) → CCNC(=O)OCSC + methyl formate (COC=O): 32
COC(=O)CNC(=O)OCSC + water (O) → methanol (CO) + CSCOC(=O)NCC(=O)O: 22
C=CC(O)CC(=O)CCCO + methylamine (CN) → C=CC(O)CC(CCCO)=NC + water (O): 4
C=CC(O)CC(=O)CCCO + methane (C) → allyl alcohol (C=CCO) + CCC(=O)CCCO: 36
C=CC(O)CC(=O)CCCO + hydrogen chloride (Cl) → O=C(CCCO)CC(O)CCCl: -64
C=CC(O)CC(=O)CCCO + hydrogen ([H][H]) → C=CC(O)CC(O)CCCO: -52
C=CCCC(C#N)CC#N + hydrogen chloride (Cl) → N#CCC(C#N)CCCCCl: -56
C=CCCC(C#N)CC#N + water (O) → CC(O)CCC(C#N)CC#N: -51
C=CCCC(C#N)CC#N + hydrogen ([H][H]) → CCCCC(C#N)CC#N: -124
C=CCCC(C#N)CC#N + methane (C) → C=CCCCCC#N + acetonitrile (CC#N): 5
CC(C)(C)CC(=O)NCCN + chlorine (ClCl) → CC(C)(C)CC(=O)NCC(N)Cl + hydrogen chloride (Cl): -147
CC(C)(C)CC(=O)NCCN + methane (C) → ethane (CC) + CC(C)CC(=O)NCCN: 18
CC(C)(C)CC(=O)NCCN + methane (C) → ethylamine (CCN) + CNC(=O)CC(C)(C)C: 27
CC(C)(C)CC(=O)NCCN + chlorine (ClCl) → CC(C)(CCl)CC(=O)NCCN + hydrogen chloride (Cl): -124